# Conformers (computed, gas phase, atoms numbered as in the SMILES, hydrogens last, machine-learned potential, ±0.1 kcal/mol)

## C=C(C)[C@@H]1C=C[C@@H](C(F)(F)F)C=C1

conformer,shape,ΔE (kcal/mol)
1,C1-C2-C4-C5 -118°; C6-C7-C8-F9 63°,0.00
2,C1-C2-C4-C5 64°; C6-C7-C8-F9 -177°,1.98

## CC(C)(C)CCc1nsnc1CO

conformer,shape,ΔE (kcal/mol)
1,C1-C2-C5-C6 -64°; C2-C5-C6-C7 175°; C5-C6-C7-N8 90°; N10-C11-C12-O13 -1°; C11-C12-O13-H29 2°; hydrogen bond O13-H···N10 2.09 Å,0.00
2,C1-C2-C5-C6 62°; C2-C5-C6-C7 -177°; C5-C6-C7-N8 -92°; N10-C11-C12-O13 -110°; C11-C12-O13-H29 63°,0.44
3,C1-C2-C5-C6 -63°; C2-C5-C6-C7 -76°; C5-C6-C7-N8 -50°; N10-C11-C12-O13 1°; C11-C12-O13-H29 -1°; hydrogen bond O13-H···N10 2.09 Å,0.66
4,C1-C2-C5-C6 62°; C2-C5-C6-C7 -77°; C5-C6-C7-N8 -44°; N10-C11-C12-O13 109°; C11-C12-O13-H29 -65°,0.76
5,C1-C2-C5-C6 49°; C2-C5-C6-C7 66°; C5-C6-C7-N8 -113°; N10-C11-C12-O13 85°; C11-C12-O13-H29 -60°,0.90

## CSCC(=O)SCCC(=O)O

conformer,shape,ΔE (kcal/mol)
1,C1-S2-C3-C4 -71°; S2-C3-C4-O5 82°; C3-C4-S6-C7 176°; C4-S6-C7-C8 -80°; S6-C7-C8-C9 -69°,0.00
2,C1-S2-C3-C4 -71°; S2-C3-C4-O5 84°; C3-C4-S6-C7 175°; C4-S6-C7-C8 -76°; S6-C7-C8-C9 -178°,0.36
3,C1-S2-C3-C4 -71°; S2-C3-C4-O5 16°; C3-C4-S6-C7 -177°; C4-S6-C7-C8 -78°; S6-C7-C8-C9 -177°,1.90

## CC(=O)Nc1cnns1

conformer,shape,ΔE (kcal/mol)
1,C1-C2-N4-C5 178°; C2-N4-C5-C6 -179°,0.00
2,C1-C2-N4-C5 179°; C2-N4-C5-C6 0°,2.56
3,C1-C2-N4-C5 1°; C2-N4-C5-C6 -180°,4.80
4,C1-C2-N4-C5 0°; C2-N4-C5-C6 0°,5.77